**Conformers (calculated, gas phase, atoms numbered as in the SMILES, hydrogens last, machine-learned potential, ±0.004 eV)**

**Oc1cc(Cc2ccccc2)oc1C(F)(F)F**

conformer: shape, relative energy (eV)
- 1: H18-O1-C2-C3 179°; C3-C4-C5-C6 -1°; C4-C5-C6-C7 86°; O12-C13-C14-F15 61°, 0.000
- 2: H18-O1-C2-C3 -180°; C3-C4-C5-C6 -109°; C4-C5-C6-C7 66°; O12-C13-C14-F15 60°, 0.030
- 3: H18-O1-C2-C3 180°; C3-C4-C5-C6 101°; C4-C5-C6-C7 67°; O12-C13-C14-F15 61°, 0.032
- 4: H18-O1-C2-C3 2°; C3-C4-C5-C6 -1°; C4-C5-C6-C7 -91°; O12-C13-C14-F15 62°, 0.118
- 5: H18-O1-C2-C3 0°; C3-C4-C5-C6 -1°; C4-C5-C6-C7 89°; O12-C13-C14-F15 123°, 0.165

**Oc1oc(-c2ccccc2)cc1C(F)(F)F**

- 1: H17-O1-C2-O3 180°; O3-C4-C5-C6 0°; C11-C12-C13-F14 -179°, 0.000
- 2: H17-O1-C2-O3 -1°; O3-C4-C5-C6 -4°; C11-C12-C13-F14 175°, 0.098

**Oc1oc(S)cc1C1CC1**

- 1: H11-O1-C2-O3 179°; O3-C4-S5-H12 79°; C6-C7-C8-C9 -133°, 0.000
- 2: H11-O1-C2-O3 -179°; O3-C4-S5-H12 79°; C6-C7-C8-C9 62°, 0.000
- 3: H11-O1-C2-O3 -4°; O3-C4-S5-H12 -81°; C6-C7-C8-C9 -136°, 0.018
- 4: H11-O1-C2-O3 4°; O3-C4-S5-H12 179°; C6-C7-C8-C9 -35°, 0.158
- 5: H11-O1-C2-O3 2°; O3-C4-S5-H12 -1°; C6-C7-C8-C9 -34°, 0.160

18
Oc1oc(S)cc1C1CC1 conformer 1, 0.000 eV
O -0.027 -2.460 -0.149
C 0.547 -1.308 0.220
O 1.555 -1.451 1.090
C 2.032 -0.174 1.332
S 3.300 0.017 2.497
C 1.302 0.726 0.627
C 0.313 -0.010 -0.111
C -0.721 0.483 -1.042
C -2.141 -0.022 -0.902
C -1.802 1.394 -0.533
H -0.735 -2.238 -0.761
H 4.321 -0.357 1.713
H 1.451 1.791 0.633
H -0.398 0.675 -2.057
H -2.713 -0.186 -1.802
H -2.355 -0.698 -0.087
H -1.780 1.638 0.518
H -2.147 2.180 -1.185

18
Oc1oc(S)cc1C1CC1 conformer 2, 0.000 eV
O -0.015 -1.858 -1.645
C 0.645 -1.004 -0.853
O 1.926 -0.817 -1.193
C 2.432 0.096 -0.283
S 4.114 0.498 -0.377
C 1.462 0.444 0.599
C 0.273 -0.274 0.233
C -1.064 -0.260 0.858
C -1.847 1.022 0.902
C -2.284 -0.079 -0.019
H -0.920 -1.902 -1.321
H 4.037 1.350 -1.410
H 1.579 1.139 1.412
H -1.201 -0.911 1.712
H -2.448 1.216 1.776
H -1.389 1.890 0.452
H -2.120 0.077 -1.076
H -3.179 -0.626 0.234

18
Oc1oc(S)cc1C1CC1 conformer 3, 0.018 eV
O 0.801 -1.578 -1.644
C 1.004 -0.601 -0.750
O 2.251 -0.492 -0.250
C 2.213 0.558 0.655
S 3.692 1.026 1.426
C 0.959 1.072 0.686
C 0.149 0.319 -0.232
C -1.281 0.501 -0.549
C -2.173 -0.704 -0.652
C -2.311 0.227 0.518
H 1.644 -2.008 -1.813
H 3.714 0.071 2.368
H 0.639 1.894 1.303
H -1.513 1.320 -1.219
H -2.948 -0.694 -1.403
H -1.717 -1.666 -0.477
H -3.177 0.870 0.557
H -1.946 -0.114 1.475

18
Oc1oc(S)cc1C1CC1 conformer 4, 0.158 eV
O -0.921 0.004 2.711
C -0.008 0.100 1.730
O 1.277 0.325 2.117
C 2.012 0.377 0.961
S 3.715 0.670 1.222
C 1.214 0.187 -0.114
C -0.130 0.002 0.389
C -1.364 -0.237 -0.378
C -1.542 0.409 -1.727
C -1.314 -1.072 -1.631
H -0.484 0.175 3.549
H 4.018 0.620 -0.077
H 1.530 0.179 -1.143
H -2.253 -0.335 0.229
H -2.528 0.756 -1.994
H -0.729 1.023 -2.087
H -0.347 -1.453 -1.925
H -2.145 -1.730 -1.832

**C#CCc1cc([C@@H]2CO2)on1**

- 1: C2-C3-C4-C5 -47°; C5-C6-C7-C8 58°, 0.000
- 2: C2-C3-C4-C5 47°; C5-C6-C7-C8 63°, 0.005

18
C#CCc1cc([C@@H]2CO2)on1 conformer 1, 0.000 eV
C -1.537 -3.445 0.342
C -0.475 -2.948 0.618
C 0.813 -2.332 0.934
C 0.797 -0.848 0.736
C 0.301 -0.105 -0.369
C 0.574 1.176 -0.028
C 0.317 2.462 -0.692
C -1.054 2.858 -1.034
O -0.159 2.357 -2.028
O 1.182 1.227 1.168
N 1.317 -0.074 1.654
H -2.472 -3.888 0.108
H 1.582 -2.770 0.296
H 1.090 -2.541 1.966
H -0.175 -0.464 -1.263
H 1.056 3.235 -0.518
H -1.864 2.191 -0.771
H -1.292 3.910 -1.120

18
C#CCc1cc([C@@H]2CO2)on1 conformer 2, 0.005 eV
C 3.294 -0.147 2.173
C 2.289 -0.791 2.013
C 1.065 -1.561 1.794
C 0.030 -0.776 1.048
C 0.187 0.003 -0.131
C -1.064 0.466 -0.363
C -1.630 1.323 -1.415
C -1.621 0.885 -2.815
O -0.676 1.842 -2.334
O -1.914 0.024 0.578
N -1.204 -0.770 1.480
H 4.179 0.420 2.321
H 0.640 -1.876 2.746
H 1.309 -2.463 1.231
H 1.082 0.209 -0.688
H -2.394 2.020 -1.093
H -1.206 -0.086 -3.050
H -2.365 1.279 -3.494

**C#CCc1cc(CCl)on1**

- 1: C2-C3-C4-C5 45°; C5-C6-C7-Cl8 100°, 0.000
- 2: C2-C3-C4-C5 -51°; C5-C6-C7-Cl8 -2°, 0.002

16
C#CCc1cc(CCl)on1 conformer 1, 0.000 eV
C -0.578 1.892 2.979
C -0.307 0.783 2.595
C 0.036 -0.552 2.108
C -0.091 -0.662 0.620
C 0.357 0.243 -0.380
C 0.007 -0.367 -1.538
C 0.168 0.002 -2.959
Cl 1.555 -0.851 -3.701
O -0.604 -1.537 -1.280
N -0.664 -1.715 0.097
H -0.824 2.864 3.327
H 1.061 -0.785 2.399
H -0.609 -1.301 2.565
H 0.847 1.190 -0.249
H 0.360 1.065 -3.050
H -0.713 -0.268 -3.533

16
C#CCc1cc(CCl)on1 conformer 2, 0.002 eV
C 0.183 -3.311 1.279
C 0.622 -2.608 0.405
C 1.140 -1.740 -0.651
C 0.759 -0.307 -0.440
C -0.533 0.239 -0.193
C -0.296 1.566 -0.104
C -1.141 2.765 0.142
Cl -2.850 2.321 0.301
O 1.012 1.825 -0.277
N 1.681 0.618 -0.489
H -0.192 -3.936 2.050
H 0.752 -2.077 -1.613
H 2.226 -1.805 -0.696
H -1.469 -0.277 -0.093
H -1.054 3.467 -0.682
H -0.841 3.260 1.062

**C#CCc1cc(OC(F)(F)F)on1**

- 1: C2-C3-C4-C5 -48°; C5-C6-O7-C8 -5°; C6-O7-C8-F9 -179°, 0.000
- 2: C2-C3-C4-C5 47°; C5-C6-O7-C8 -130°; C6-O7-C8-F9 166°, 0.043

17
C#CCc1cc(OC(F)(F)F)on1 conformer 1, 0.000 eV
C 3.502 -0.105 -0.868
C 2.636 0.727 -0.779
C 1.566 1.717 -0.675
C 0.380 1.193 0.074
C -0.287 -0.052 -0.097
C -1.285 0.044 0.809
O -2.303 -0.752 1.207
C -2.489 -1.913 0.521
F -3.527 -2.512 1.055
F -2.727 -1.694 -0.766
F -1.433 -2.713 0.607
O -1.263 1.191 1.473
N -0.173 1.936 0.995
H 4.274 -0.829 -0.946
H 1.922 2.614 -0.171
H 1.251 2.008 -1.678
H -0.044 -0.858 -0.761

17
C#CCc1cc(OC(F)(F)F)on1 conformer 2, 0.043 eV
C 3.201 0.634 1.916
C 2.237 1.251 1.541
C 1.053 1.979 1.090
C 0.117 1.106 0.314
C -0.352 -0.196 0.638
C -1.170 -0.469 -0.399
O -1.961 -1.544 -0.617
C -1.855 -2.165 -1.834
F -2.455 -3.330 -1.719
F -2.443 -1.473 -2.795
F -0.588 -2.354 -2.173
O -1.226 0.531 -1.278
N -0.376 1.546 -0.816
H 4.057 0.099 2.241
H 1.338 2.821 0.461
H 0.528 2.383 1.958
H -0.105 -0.820 1.475